Geometry and vibrations (calculated, gas phase, Å, at the energy minimum):

O=C(S[C@H]1CCC[C@H]2CCCS[C@@H]2C1)c1nnns1, C12H17N3OS3

36
C12H17N3OS3
O 2.06 3.59 -1.03
C 0.92 3.70 -0.65
S -0.24 2.40 -0.46
C 0.83 1.00 -0.94
C 1.77 0.63 0.20
C 2.30 -0.80 0.13
C 1.36 -1.81 0.80
C 0.03 -2.15 0.12
C -0.75 -3.05 1.09
C -2.07 -3.60 0.56
C -3.03 -2.48 0.21
S -2.37 -1.41 -1.08
C -0.78 -0.93 -0.33
C -0.08 -0.12 -1.43
C 0.38 5.04 -0.30
N -0.83 5.27 0.14
N -1.03 6.59 0.36
N -0.03 7.35 0.10
S 1.28 6.47 -0.46
H 1.41 1.37 -1.79
H 1.26 0.76 1.16
H 2.60 1.34 0.20
H 2.51 -1.09 -0.90
H 3.25 -0.85 0.65
H 1.89 -2.75 0.94
H 1.14 -1.43 1.81
H 0.24 -2.73 -0.79
H -0.95 -2.47 2.00
H -0.11 -3.87 1.39
H -1.89 -4.20 -0.33
H -2.52 -4.24 1.31
H -3.97 -2.86 -0.18
H -3.26 -1.88 1.10
H -1.00 -0.29 0.54
H 0.52 -0.81 -2.03
H -0.82 0.31 -2.10

Vibrational wavenumbers, cm⁻¹: 23, 29, 36, 62, 74, 91, 103, 146, 151, 199, 223, 248, 276, 292, 319, 333, 346, 355, 366, 402, 437, 454, 494, 506, 523, 540, 593, 653, 658, 680, 696, 706, 753, 777, 789, 828, 862, 878, 879, 887, 940, 942, 946, 958, 990, 1015, 1021, 1049, 1068, 1084, 1097, 1111, 1124, 1153, 1159, 1185, 1203, 1222, 1244, 1249, 1253, 1265, 1273, 1284, 1304, 1311, 1326, 1341, 1351, 1372, 1383, 1386, 1393, 1396, 1401, 1406, 1459, 1470, 1481, 1483, 1487, 1495, 1503, 1508, 1696, 2997, 3002, 3004, 3016, 3030, 3030, 3036, 3037, 3037, 3058, 3066, 3073, 3076, 3080, 3083, 3099, 3105
Zero-point energy: 180.5 kcal/mol
Entropy at 298.15 K (vibrations below 60 cm^-1 counted as 60): 575.7 J/(mol K)
Rotational constants (GHz): 0.686, 0.123, 0.111

O=C(S[C@H]1CCC[C@@H]2CCCS[C@@H]2C1)c1nnns1, C12H17N3OS3

36
C12H17N3OS3
O -3.69 0.61 -1.24
C -3.16 1.66 -1.53
S -1.55 2.16 -1.09
C -1.03 0.67 -0.17
C -0.70 -0.48 -1.12
C 0.74 -0.52 -1.63
C 1.69 -1.23 -0.67
C 2.09 -0.47 0.59
C 3.02 -1.31 1.47
C 2.34 -2.49 2.17
C 1.21 -2.04 3.08
S -0.10 -1.19 2.19
C 0.95 0.10 1.44
C 0.10 1.16 0.74
C -3.90 2.66 -2.35
N -3.42 3.82 -2.73
N -4.32 4.51 -3.47
N -5.45 3.92 -3.64
S -5.49 2.42 -2.89
H -1.90 0.39 0.44
H -0.91 -1.42 -0.59
H -1.40 -0.44 -1.96
H 1.10 0.49 -1.85
H 0.75 -1.06 -2.57
H 1.23 -2.19 -0.39
H 2.61 -1.48 -1.20
H 2.66 0.41 0.27
H 3.46 -0.66 2.23
H 3.85 -1.68 0.86
H 1.95 -3.20 1.44
H 3.09 -3.02 2.77
H 0.74 -2.90 3.57
H 1.59 -1.38 3.86
H 1.42 0.60 2.29
H 0.79 1.78 0.17
H -0.35 1.81 1.50

Vibrational wavenumbers, cm⁻¹: 24, 31, 38, 70, 87, 105, 127, 149, 162, 179, 203, 251, 272, 278, 292, 311, 332, 365, 400, 433, 441, 478, 507, 528, 573, 578, 606, 651, 653, 670, 697, 698, 749, 757, 780, 835, 838, 865, 876, 879, 922, 928, 943, 963, 997, 1016, 1024, 1047, 1048, 1081, 1091, 1107, 1126, 1154, 1167, 1190, 1206, 1229, 1244, 1245, 1267, 1275, 1277, 1292, 1303, 1315, 1333, 1348, 1360, 1372, 1379, 1385, 1391, 1401, 1408, 1420, 1459, 1470, 1483, 1485, 1488, 1496, 1498, 1502, 1697, 2983, 3008, 3018, 3020, 3025, 3027, 3034, 3037, 3049, 3067, 3072, 3076, 3077, 3088, 3091, 3099, 3108
Zero-point energy: 180.8 kcal/mol
Entropy at 298.15 K (vibrations below 60 cm^-1 counted as 60): 569.6 J/(mol K)
Rotational constants (GHz): 0.965, 0.113, 0.110

O=Cc1cnc(F)nn1, C4H2FN3O

11
C4H2FN3O
O -1.48 1.84 1.58
C -1.19 0.67 1.56
C -0.34 0.09 0.49
C 0.16 0.85 -0.57
N 0.91 0.29 -1.50
C 1.10 -1.01 -1.31
F 1.84 -1.61 -2.21
N 0.66 -1.79 -0.34
N -0.09 -1.21 0.59
H -1.52 -0.04 2.33
H -0.05 1.91 -0.64

Vibrational wavenumbers, cm⁻¹: 84, 159, 193, 323, 413, 418, 496, 553, 630, 671, 806, 816, 890, 982, 1026, 1070, 1120, 1242, 1338, 1372, 1392, 1466, 1570, 1607, 1766, 3004, 3206
Zero-point energy: 40.9 kcal/mol
Entropy at 298.15 K (vibrations below 60 cm^-1 counted as 60): 349.6 J/(mol K)
Rotational constants (GHz): 5.584, 1.062, 0.892

CCOC(=O)CNC(C)=O, C6H11NO3

21
C6H11NO3
C 0.32 -0.35 4.11
C -0.08 0.49 2.93
O 0.20 -0.29 1.75
C -0.10 0.31 0.59
O -0.57 1.41 0.50
C 0.22 -0.58 -0.58
N -0.12 0.10 -1.79
C 0.07 -0.49 -3.00
C -0.32 0.33 -4.20
O 0.54 -1.61 -3.09
H -0.24 -1.28 4.14
H 1.38 -0.59 4.07
H 0.13 0.20 5.03
H 0.48 1.42 2.87
H -1.14 0.73 2.94
H -0.32 -1.52 -0.48
H 1.29 -0.83 -0.55
H -0.50 1.03 -1.71
H 0.56 0.45 -4.83
H -0.72 1.31 -3.94
H -1.06 -0.23 -4.77

Vibrational wavenumbers, cm⁻¹: 25, 43, 47, 85, 89, 136, 175, 198, 260, 262, 347, 394, 461, 495, 591, 628, 640, 721, 816, 889, 953, 997, 1016, 1026, 1062, 1069, 1149, 1183, 1189, 1244, 1247, 1284, 1307, 1388, 1406, 1421, 1445, 1482, 1491, 1496, 1501, 1508, 1528, 1555, 1742, 1791, 3055, 3057, 3060, 3072, 3089, 3116, 3136, 3146, 3148, 3148, 3637
Zero-point energy: 109.3 kcal/mol
Entropy at 298.15 K (vibrations below 60 cm^-1 counted as 60): 456.0 J/(mol K)
Rotational constants (GHz): 4.445, 0.491, 0.447

C=CCC#CCBr, C6H7Br

14
C6H7Br
C -1.24 -1.39 -1.09
C -1.93 -0.31 -0.75
C -1.39 0.87 0.02
C 0.01 0.74 0.38
C 1.18 0.59 0.67
C 2.57 0.40 1.00
Br 3.24 -1.29 0.29
H -1.70 -2.19 -1.65
H -0.19 -1.50 -0.83
H -2.98 -0.23 -1.03
H -1.53 1.78 -0.57
H -1.99 1.01 0.92
H 2.73 0.35 2.07
H 3.20 1.17 0.57

Vibrational wavenumbers, cm⁻¹: 17, 47, 129, 160, 206, 329, 356, 414, 563, 591, 637, 780, 881, 925, 947, 964, 1017, 1073, 1176, 1178, 1240, 1248, 1325, 1365, 1450, 1476, 1482, 1695, 2319, 3034, 3065, 3106, 3149, 3166, 3167, 3245
Zero-point energy: 68.5 kcal/mol
Entropy at 298.15 K (vibrations below 60 cm^-1 counted as 60): 389.8 J/(mol K)
Rotational constants (GHz): 3.795, 0.688, 0.587

CP(C)[C@H](/C=N/O)[P@](C)c1ncnc([P@](C)CC#N)n1, C11H18N5OP3

38
C11H18N5OP3
C -3.30 -2.40 -0.51
P -1.87 -3.04 -1.46
C -1.54 -4.60 -0.53
C -0.50 -1.95 -0.79
C -0.55 -1.77 0.69
N -0.72 -0.60 1.17
O -0.78 -0.60 2.56
P -0.61 -0.34 -1.71
C 0.21 -0.89 -3.27
C 0.86 0.49 -0.96
N 1.98 -0.22 -0.76
C 2.97 0.45 -0.18
N 2.93 1.72 0.22
C 1.78 2.34 -0.05
P 1.64 4.12 0.39
C 2.47 4.09 2.02
C -0.15 4.11 0.87
C -0.48 3.11 1.86
N -0.68 2.29 2.65
N 0.73 1.79 -0.66
H -3.49 -1.37 -0.80
H -3.15 -2.45 0.57
H -4.18 -3.00 -0.78
H -2.32 -5.32 -0.78
H -1.54 -4.46 0.55
H -0.58 -5.01 -0.84
H 0.44 -2.45 -1.06
H -0.46 -2.62 1.36
H -0.83 0.34 2.77
H -0.43 -1.63 -3.75
H 1.18 -1.33 -3.07
H 0.32 -0.04 -3.93
H 3.89 -0.09 -0.01
H 2.38 5.07 2.47
H 3.52 3.88 1.85
H 2.05 3.33 2.68
H -0.41 5.10 1.25
H -0.73 3.93 -0.03

Vibrational wavenumbers, cm⁻¹: 32, 34, 47, 60, 64, 89, 101, 114, 129, 135, 141, 156, 161, 174, 183, 189, 191, 200, 216, 219, 233, 244, 260, 267, 292, 299, 360, 369, 389, 406, 408, 430, 443, 509, 624, 640, 664, 672, 682, 696, 709, 729, 730, 740, 786, 792, 818, 825, 828, 878, 904, 916, 920, 921, 927, 943, 957, 968, 1001, 1007, 1017, 1063, 1110, 1128, 1208, 1234, 1238, 1252, 1259, 1305, 1308, 1316, 1320, 1331, 1333, 1426, 1436, 1464, 1466, 1468, 1472, 1474, 1478, 1478, 1479, 1491, 1538, 1572, 1690, 2297, 3027, 3031, 3033, 3033, 3042, 3076, 3110, 3121, 3121, 3125, 3128, 3129, 3132, 3134, 3135, 3148, 3184, 3660
Zero-point energy: 181.3 kcal/mol
Entropy at 298.15 K (vibrations below 60 cm^-1 counted as 60): 681.3 J/(mol K)
Rotational constants (GHz): 0.511, 0.163, 0.146